Conformers, computed (isolated molecules, atoms numbered as in the SMILES, hydrogens last, ±0.1 kcal/mol)

**C[C@H](CNO)C1CCCC1**

{"conformer": "1", "shape": "C1-C2-C3-N4 63°; C2-C3-N4-O5 78°; C3-N4-O5-H18 -126°; C1-C2-C6-C7 -175°", "energy_above_the_lowest_kcal_per_mol": 0.00}
{"conformer": "2", "shape": "C1-C2-C3-N4 57°; C2-C3-N4-O5 54°; C3-N4-O5-H18 126°; C1-C2-C6-C7 -60°", "energy_above_the_lowest_kcal_per_mol": 0.59}
{"conformer": "3", "shape": "C1-C2-C3-N4 60°; C2-C3-N4-O5 -177°; C3-N4-O5-H18 -123°; C1-C2-C6-C7 -59°", "energy_above_the_lowest_kcal_per_mol": 0.98}
{"conformer": "4", "shape": "C1-C2-C3-N4 -66°; C2-C3-N4-O5 173°; C3-N4-O5-H18 125°; C1-C2-C6-C7 -62°", "energy_above_the_lowest_kcal_per_mol": 0.99}
{"conformer": "5", "shape": "C1-C2-C3-N4 179°; C2-C3-N4-O5 -75°; C3-N4-O5-H18 126°; C1-C2-C6-C7 -57°", "energy_above_the_lowest_kcal_per_mol": 1.24}

**CC(C)COC(=O)NCCN**

{"conformer": "1", "shape": "C1-C2-C4-O5 178°; C2-C4-O5-C6 -83°; C4-O5-C6-O7 -3°; O5-C6-N8-C9 168°; C6-N8-C9-C10 -108°", "energy_above_the_lowest_kcal_per_mol": 0.00}
{"conformer": "2", "shape": "C1-C2-C4-O5 -176°; C2-C4-O5-C6 -178°; C4-O5-C6-O7 0°; O5-C6-N8-C9 -170°; C6-N8-C9-C10 -168°", "energy_above_the_lowest_kcal_per_mol": 0.18}
{"conformer": "3", "shape": "C1-C2-C4-O5 -176°; C2-C4-O5-C6 -105°; C4-O5-C6-O7 -3°; O5-C6-N8-C9 -172°; C6-N8-C9-C10 -165°", "energy_above_the_lowest_kcal_per_mol": 0.35}
{"conformer": "4", "shape": "C1-C2-C4-O5 62°; C2-C4-O5-C6 180°; C4-O5-C6-O7 -1°; O5-C6-N8-C9 179°; C6-N8-C9-C10 -83°", "energy_above_the_lowest_kcal_per_mol": 0.81}
{"conformer": "5", "shape": "C1-C2-C4-O5 63°; C2-C4-O5-C6 179°; C4-O5-C6-O7 1°; O5-C6-N8-C9 175°; C6-N8-C9-C10 -76°", "energy_above_the_lowest_kcal_per_mol": 1.15}

**N[C@H]1CCCC[C@@H]1O**

{"conformer": "1", "shape": "H9-N1-C2-C3 -47°; C6-C7-O8-H21 -162°; N1 on C2 equatorial; O8 on C7 equatorial; hydrogen bond O8-H···N1 2.21 Å", "energy_above_the_lowest_kcal_per_mol": 0.00}
{"conformer": "2", "shape": "H9-N1-C2-C3 65°; C6-C7-O8-H21 64°; N1 on C2 equatorial; O8 on C7 equatorial", "energy_above_the_lowest_kcal_per_mol": 1.80}
{"conformer": "3", "shape": "H9-N1-C2-C3 68°; C6-C7-O8-H21 -50°; N1 on C2 equatorial; O8 on C7 equatorial", "energy_above_the_lowest_kcal_per_mol": 2.15}
{"conformer": "4", "shape": "H9-N1-C2-C3 174°; C6-C7-O8-H21 -180°; N1 on C2 axial; O8 on C7 axial", "energy_above_the_lowest_kcal_per_mol": 4.26}
{"conformer": "5", "shape": "H9-N1-C2-C3 64°; C6-C7-O8-H21 174°; N1 on C2 axial; O8 on C7 axial", "energy_above_the_lowest_kcal_per_mol": 4.58}

**CC(=O)/C=N/OC(=O)Cc1ccc(C)cc1**

{"conformer": "1", "shape": "C1-C2-C4-N5 -2°; C4-N5-O6-C7 178°; N5-O6-C7-O8 -3°; O6-C7-C9-C10 -86°; C7-C9-C10-C11 -75°", "energy_above_the_lowest_kcal_per_mol": 0.00}
{"conformer": "2", "shape": "C1-C2-C4-N5 -1°; C4-N5-O6-C7 178°; N5-O6-C7-O8 2°; O6-C7-C9-C10 78°; C7-C9-C10-C11 -110°", "energy_above_the_lowest_kcal_per_mol": 0.01}
{"conformer": "3", "shape": "C1-C2-C4-N5 -2°; C4-N5-O6-C7 -178°; N5-O6-C7-O8 -2°; O6-C7-C9-C10 -82°; C7-C9-C10-C11 107°", "energy_above_the_lowest_kcal_per_mol": 0.02}
{"conformer": "4", "shape": "C1-C2-C4-N5 1°; C4-N5-O6-C7 174°; N5-O6-C7-O8 178°; O6-C7-C9-C10 -70°; C7-C9-C10-C11 137°", "energy_above_the_lowest_kcal_per_mol": 0.14}
{"conformer": "5", "shape": "C1-C2-C4-N5 -3°; C4-N5-O6-C7 -175°; N5-O6-C7-O8 -179°; O6-C7-C9-C10 71°; C7-C9-C10-C11 -135°", "energy_above_the_lowest_kcal_per_mol": 0.14}